Bonds broken and formed, computed (gas phase, 298.15 K, bond dissociation enthalpies in kcal/mol, machine-learned potential, ±0.5 kcal/mol):

NC(=O)CC=CCS + O → OC=CCS + CC(N)=O: ΔH 7.9 kcal/mol
  broken: C-C in NC(=O)CC=CCS 98.2, O-H in O 118.6
  formed: C-O in OC=CCS 110.4, C-H in CC(N)=O 98.5

C#CC1CC(OC)C(=O)O1 + Cl → C#CC1OC(=O)C(OC)C1Cl + [H][H]: ΔH 17.5 kcal/mol
  broken: C-H in C#CC1CC(OC)C(=O)O1 102.1, Cl-H in Cl 103.0
  formed: C-Cl in C#CC1OC(=O)C(OC)C1Cl 83.5, H-H in [H][H] 104.1

N#CN1CCN(O)CC1 + CCl → CON1CCN(C#N)CC1 + Cl: ΔH 1.2 kcal/mol
  broken: O-H in N#CN1CCN(O)CC1 76.4, C-Cl in CCl 83.6
  formed: O-C in CON1CCN(C#N)CC1 55.8, H-Cl in Cl 103.0